**Computed bonds broken and formed (isolated molecules, 298.15 K, bond dissociation enthalpies in kJ/mol, machine-learned potential, ±1.9 kJ/mol)**

NCCCC(=O)O + C (methane) → CC(CN)CC(=O)O + [H][H] (hydrogen)
Broken: C-H in NCCCC(=O)O 413.0, C-H in C (methane) 438.0
Formed: C-C in CC(CN)CC(=O)O 369.7, H-H in [H][H] (hydrogen) 435.4
ΔH = 851.0 - 805.1 = 45.9 kJ/mol